Computed deprotonation enthalpies (isolated molecules, 298.15 K, from a machine-learned potential, ±0.5 kcal/mol):

CS(=O)C1CCOC1=O

ion formed	atom	deprotonation enthalpy (kcal/mol)
CS(=O)[C-]1CCOC1=O	C	348.1
[CH2-]S(=O)C1CCOC1=O	C	365.1

NCC(N)C(=O)OCF

ion formed	atom	deprotonation enthalpy (kcal/mol)
NC[C-](N)C(=O)OCF	C	358.8
[NH-]C(CN)C(=O)OCF	N	377.1
[NH-]CC(N)C(=O)OCF	N	379.4

CN(CF)C(=O)CO

ion formed	atom	deprotonation enthalpy (kcal/mol)
CN(CF)C(=O)C[O-]	O	362.4
CN(CF)C(=O)[CH-]O	C	367.0

Cn1cnc(C#N)c1N

ion formed	atom	deprotonation enthalpy (kcal/mol)
Cn1cnc(C#N)c1[NH-]	N	344.2

C#CC1CCC(CC)C1

ion formed	atom	deprotonation enthalpy (kcal/mol)
[C-]#CC1CCC(CC)C1	C	379.2

CCc1ncn[nH]1

ion formed	atom	deprotonation enthalpy (kcal/mol)
CCc1ncn[n-]1	N	345.1